Calculated conformers of C#Cc1ccccc1NC(C)=O (isolated molecules, atoms numbered as in the SMILES, hydrogens last, ±0.1 kcal/mol)

| conformer | shape | energy above the lowest (kcal/mol) |
| --- | --- | --- |
| 1 | C7-C8-N9-C10 2°; C8-N9-C10-C11 178° | 0.00 |
| 2 | C7-C8-N9-C10 -42°; C8-N9-C10-C11 3° | 3.89 |
| 3 | C7-C8-N9-C10 -111°; C8-N9-C10-C11 12° | 5.21 |
| 4 | C7-C8-N9-C10 117°; C8-N9-C10-C11 -176° | 5.84 |